Reaction thermochemistry (calculated, isolated molecules, 298.15 K, ±0.7 kcal/mol):

{"reaction": "CC#CC=C(O)CC(C)=O + C ⇌ C=C(O)CC(C)=O + CC#CC", "type": "exchange of groups with methane", "delta_h_kcal_per_mol": 8.1, "delta_g_kcal_per_mol": 7.3}
{"reaction": "CC#CC=C(O)COC(C)=O + Br ⇌ CC#CCC(O)(Br)COC(C)=O", "type": "addition of hydrogen bromide to the C=C bond", "delta_h_kcal_per_mol": -11.4, "delta_g_kcal_per_mol": 0.4}
{"reaction": "CC(=O)C=C(O)CC(C)C + BrBr ⇌ CC(=O)C(Br)C(O)(Br)CC(C)C", "type": "addition of bromine to the C=C bond", "delta_h_kcal_per_mol": -11.4, "delta_g_kcal_per_mol": 0.9}
{"reaction": "CC(=O)C=C(O)CCF + [H][H] ⇌ CC(O)C=C(O)CCF", "type": "hydrogenation of the C=O bond", "delta_h_kcal_per_mol": -3.5, "delta_g_kcal_per_mol": 5.5}
{"reaction": "CC(=O)C=C(O)CCN + NO ⇌ CC(C=C(O)CCN)=NO + O", "type": "oxime formation", "delta_h_kcal_per_mol": -7.2, "delta_g_kcal_per_mol": -5.6}
{"reaction": "CC(=O)C=C(O)CS(C)=O + ClCl ⇌ CS(=O)CC(O)=CC(=O)CCl + Cl", "type": "chlorination of a saturated carbon", "delta_h_kcal_per_mol": -24.1, "delta_g_kcal_per_mol": -23.2}
{"reaction": "CC(=O)C=C(O)Cc1ccccc1 + O[N+](=O)[O-] ⇌ CC(=O)C=C(O)Cc1cccc([N+](=O)[O-])c1 + O", "type": "nitration of the aromatic ring with nitric acid", "delta_h_kcal_per_mol": -30.1, "delta_g_kcal_per_mol": -28.2}
{"reaction": "CC(=O)CC=C(C)O + C ⇌ CC(C)=O + CC=C(C)O", "type": "exchange of groups with methane", "delta_h_kcal_per_mol": 5.9, "delta_g_kcal_per_mol": 2.3}